Reaction enthalpies from bond strengths (calculated, gas phase, 298.15 K, bond dissociation enthalpies in kJ/mol, from a machine-learned potential, ±2 kJ/mol):

Nc1cnc(CO)nc1 + hydrogen bromide (Br) → Nc1cnc(Br)nc1 + methanol (CO)
Broken: C-C in Nc1cnc(CO)nc1 422, Br-H in hydrogen bromide (Br) 365
Formed: C-Br in Nc1cnc(Br)nc1 329, C-H in methanol (CO) 402
ΔH = 787 - 731 = 56 kJ/mol